Computed positions (Å) and forces (eV/Å, ±0.009), distorted molecules. Atoms in the order of the SMILES, hydrogens last

# O=C/C=C\C(=O)CC(F)(F)F

Energy above the relaxed shape: 5.076 eV

16
positions, forces
O 1.154 0.645 -3.867 1.682 1.234 -1.664
C 0.846 0.336 -2.779 -7.331 -5.365 -0.554
C 1.256 0.622 -1.504 6.707 6.450 -7.802
C 0.957 0.189 -0.424 -0.177 0.630 14.398
C 0.099 -0.757 0.123 -3.408 -6.317 -4.464
O -0.282 -1.612 -0.820 0.655 2.051 4.133
C -0.450 -0.932 1.537 1.252 7.619 -3.222
C -1.420 0.448 1.800 1.208 -9.955 3.253
F -2.432 0.359 1.046 -1.570 2.399 -2.742
F -1.991 -0.011 3.016 0.844 1.978 0.107
F -0.672 1.448 1.927 -0.155 2.892 -0.154
H -0.246 -0.461 -2.577 2.509 1.989 -1.117
H 2.061 1.398 -1.589 -0.676 -0.319 0.637
H 1.377 0.790 0.585 -0.313 -1.149 -2.791
H 0.299 -0.775 2.232 1.538 -0.071 1.514
H -0.899 -1.800 1.559 -2.765 -4.066 0.470

# FC[C@@H]1C=CCC[C@@H]1Br

Energy above the relaxed shape: 0.456 eV

19
positions, forces
F -0.359 -0.023 -3.153 -0.104 0.092 -0.714
C 0.329 -0.751 -2.211 -2.510 -0.099 1.461
C 0.373 0.087 -0.951 1.263 -2.403 1.354
C 1.208 -0.712 0.111 -3.196 3.256 1.436
C 0.964 -0.550 1.439 0.081 -0.900 -1.675
C -0.169 0.232 2.013 1.117 1.390 -1.387
C -0.779 1.178 0.962 0.118 1.126 1.390
C -0.928 0.534 -0.358 -1.205 -0.619 -1.537
Br -2.236 -0.979 -0.215 0.287 0.140 0.105
H 1.293 -0.967 -2.554 1.473 -0.278 -0.628
H -0.246 -1.681 -2.007 0.458 0.459 -0.291
H 0.904 0.966 -1.214 0.631 1.108 -0.148
H 2.000 -1.253 -0.210 2.281 -1.707 -0.946
H 1.562 -1.141 2.103 0.250 -0.086 0.437
H 0.227 0.815 2.828 -0.126 0.226 0.477
H -0.921 -0.401 2.355 -1.173 -1.225 0.823
H -0.082 2.035 0.840 -0.340 -0.349 -0.070
H -1.739 1.605 1.338 0.662 -0.404 -0.381
H -1.449 1.127 -1.107 0.034 0.270 0.295

# N#C[C@@H]1C(=O)NC(=O)[C@@H]1C(=O)O

Energy above the relaxed shape: 0.491 eV

16
positions, forces
N 0.346 2.297 1.993 2.190 2.825 3.666
C -0.108 1.661 1.196 -1.788 -1.855 -2.467
C -0.720 0.917 0.162 -0.313 -0.982 -1.465
C -1.567 -0.265 0.657 0.974 -0.847 -1.429
O -2.301 -0.275 1.574 -1.129 0.153 1.457
N -1.349 -1.328 -0.231 1.027 0.923 -0.098
C -0.284 -1.072 -1.118 -1.210 -2.051 -1.959
O 0.053 -1.862 -2.000 -0.189 1.538 1.685
C 0.254 0.338 -0.889 0.582 -2.860 3.558
C 1.661 0.106 -0.300 2.219 2.027 -1.054
O 2.674 0.651 -0.743 -2.073 -1.194 0.746
O 1.655 -0.670 0.782 -0.478 -0.325 0.126
H -1.413 1.536 -0.390 -0.294 0.409 0.031
H -1.810 -2.236 -0.151 0.330 0.552 -0.060
H 0.339 0.862 -1.753 0.231 1.505 -2.436
H 2.543 -0.725 1.167 -0.079 0.180 -0.302

# CC(C)[C@@H](C#N)C[SiH3]

Energy above the relaxed shape: 0.278 eV

21
positions, forces
C 1.539 1.422 -0.974 -0.972 0.417 -1.225
C 0.786 0.477 -0.090 -1.007 -1.555 0.153
C 1.576 -0.810 0.139 0.664 -0.671 -0.746
C -0.628 0.128 -0.693 0.287 0.600 1.722
C -0.493 -0.422 -2.010 -0.057 -0.904 -1.241
N -0.395 -0.936 -3.048 0.003 0.351 0.497
C -1.493 -0.795 0.248 -0.848 1.213 -2.268
Si -1.738 -0.144 1.944 -0.551 -0.309 1.479
H 2.453 1.702 -0.529 1.174 0.227 0.418
H 0.974 2.345 -1.146 0.004 -0.109 0.088
H 1.725 0.998 -1.983 0.003 0.032 0.671
H 0.567 0.890 0.899 0.174 0.372 -0.173
H 2.588 -0.562 0.492 -0.305 -0.123 -0.043
H 1.130 -1.509 0.863 0.043 0.412 -0.202
H 1.704 -1.375 -0.830 -0.140 0.574 0.891
H -1.135 1.084 -0.777 -0.245 0.180 -0.152
H -2.505 -0.895 -0.265 1.141 -0.042 0.728
H -1.034 -1.750 0.254 0.239 -1.086 0.128
H -2.136 1.292 1.946 0.166 -0.219 -0.076
H -2.842 -0.948 2.610 0.432 0.414 -0.357
H -0.535 -0.365 2.808 -0.205 0.225 -0.295

# C=C(C)[C@@H]1COC(=O)[C@H]1O

Energy above the relaxed shape: 0.266 eV

20
positions, forces
C 0.280 2.196 -0.817 0.010 0.018 0.033
C -0.198 0.950 -0.858 -0.017 -0.012 0.001
C -0.655 0.316 -2.139 0.008 0.048 -0.004
C -0.345 0.096 0.368 -0.341 0.583 0.551
C 0.177 0.717 1.705 3.971 -4.009 -3.090
O 0.402 -0.477 2.540 -0.333 0.527 0.361
C 0.456 -1.597 1.802 -0.077 0.324 -0.136
O 0.524 -2.704 2.256 0.033 0.031 0.022
C 0.372 -1.249 0.327 0.075 0.185 0.245
O -0.288 -2.252 -0.392 -0.031 0.064 -0.033
H 0.599 2.667 0.103 -0.003 -0.010 -0.028
H 0.357 2.785 -1.719 -0.002 0.009 -0.017
H -1.696 0.000 -2.060 -0.002 -0.002 0.001
H -0.077 -0.580 -2.359 0.005 -0.020 -0.007
H -0.561 1.012 -2.971 0.002 -0.019 0.012
H -1.407 -0.128 0.520 -0.027 -0.054 -0.120
H 1.207 1.117 1.508 -1.010 0.071 0.363
H -0.425 1.363 2.169 -2.284 2.271 1.829
H 1.396 -1.104 -0.045 0.012 -0.006 -0.005
H -0.168 -3.070 0.105 0.012 0.001 0.024

# C=C(C)C/C=C\Br

Energy above the relaxed shape: 0.201 eV

16
positions, forces
C -2.115 0.818 0.172 0.001 1.399 -0.284
C -1.024 0.114 -0.017 0.671 -2.592 0.367
C -0.895 -1.330 0.551 -0.570 1.532 -0.656
C 0.152 0.577 -0.823 0.326 -0.505 0.268
C 1.349 0.791 0.067 0.830 -2.283 -2.081
C 2.474 0.047 0.035 -0.700 0.554 0.501
Br 2.745 -1.467 -1.048 -0.025 0.034 -0.032
H -2.933 0.503 0.762 -0.628 -0.460 0.439
H -2.161 1.820 -0.225 -0.163 0.160 -0.114
H -0.796 -2.040 -0.259 0.008 -0.168 -0.146
H -1.747 -1.578 1.168 -0.285 -0.063 -0.013
H -0.030 -1.393 1.167 0.851 -0.121 0.430
H 0.406 -0.163 -1.597 -0.118 0.151 0.303
H -0.108 1.484 -1.327 -0.079 0.719 -0.277
H 1.348 1.591 0.714 -0.098 1.652 1.443
H 3.299 0.230 0.710 -0.016 -0.009 -0.148

# C=C(C)NC(=O)NC(=C)C

Energy above the relaxed shape: 5.273 eV

22
positions, forces
C -1.600 0.956 2.635 1.673 -3.282 1.519
C -0.763 0.025 2.100 -1.210 5.200 -1.765
C 0.128 -0.794 2.774 2.265 -5.888 2.545
N -0.321 0.159 0.728 1.109 -3.601 4.371
C -0.956 0.781 -0.157 -4.543 7.492 -6.453
O -1.888 1.644 0.036 1.968 -2.843 -0.191
N -0.470 0.815 -1.544 14.382 -10.313 17.814
C 0.705 0.048 -1.958 0.574 0.229 -0.206
C 1.916 -0.118 -1.247 -6.134 -0.146 -5.625
C 0.538 -0.471 -3.462 3.102 -3.404 4.240
H -2.198 1.511 2.036 -1.422 1.777 -1.406
H -1.744 0.890 3.702 -0.109 0.101 0.095
H 1.232 -0.646 2.697 -0.848 0.326 -0.666
H 0.006 -0.820 3.887 -0.456 -0.135 -1.008
H -0.066 -1.950 2.336 0.692 2.603 1.378
H 0.241 -0.637 0.529 0.598 -0.231 -1.049
H -0.910 1.097 -2.135 -12.302 7.560 -15.035
H 2.005 0.197 -0.343 0.805 2.101 5.438
H 2.633 -0.651 -1.715 2.214 -1.626 -1.230
H 0.364 0.394 -3.987 -0.241 1.585 -1.953
H 1.732 -0.968 -3.580 -3.916 1.274 -0.584
H -0.341 -1.229 -3.492 1.799 1.223 -0.228

# C[C@@H](CS(C)(=O)=O)OC(=O)CCN

Energy above the relaxed shape: 1.615 eV

28
positions, forces
C -1.769 1.973 0.878 0.511 -3.935 4.700
C -0.890 0.719 0.758 -0.456 0.631 -1.574
C -1.343 -0.121 -0.492 1.209 -0.199 2.040
S -2.503 -1.401 -0.052 -1.287 0.259 -2.472
C -1.523 -2.658 0.699 -4.331 0.927 3.648
O -3.500 -0.877 0.852 0.814 -0.232 0.226
O -2.991 -1.913 -1.331 0.595 0.148 1.218
O 0.474 1.202 0.522 0.210 -2.308 0.418
C 1.437 0.200 0.688 -3.681 -1.926 3.007
O 1.173 -0.918 1.238 0.971 3.797 -2.343
C 2.731 0.722 0.334 2.692 -0.042 -0.571
C 2.796 1.032 -1.145 -3.818 2.898 -0.975
N 2.144 -0.005 -1.912 2.305 -3.817 4.216
H -1.653 2.562 0.112 0.391 3.059 -4.222
H -1.479 2.482 1.786 0.116 0.344 0.204
H -2.767 1.621 1.043 -0.704 0.013 -0.268
H -0.944 0.088 1.638 0.277 0.187 0.207
H -1.781 0.496 -1.225 -0.879 0.642 -0.790
H -0.479 -0.586 -0.950 0.125 -0.313 -0.022
H -1.037 -2.195 1.561 0.170 -0.417 -0.184
H -0.924 -3.052 0.007 2.457 -1.547 -2.517
H -2.359 -3.389 1.043 1.624 1.034 -0.507
H 3.452 -0.085 0.537 -0.084 0.370 0.161
H 3.024 1.634 0.898 -0.421 -0.713 -0.143
H 3.732 1.376 -1.480 1.556 -0.044 -0.230
H 2.084 1.948 -1.375 1.409 -1.345 0.846
H 2.071 0.151 -2.837 -0.203 1.062 -3.716
H 2.781 -0.872 -1.820 -1.568 1.468 -0.359